**Bond dissociation enthalpy by substituent (calculated, gas phase, 298.15 K, from a machine-learned potential, ±0.6 kcal/mol)**

| substituent | molecule | product | bond dissociation enthalpy (kcal/mol) |
| --- | --- | --- | --- |
| carbamoyl | NC(=O)c1cccc(NC(=O)CS)c1 | NC(=O)c1[c]ccc(NC(=O)CS)c1 + [H] | 111.8 |
| acetamido | CC(=O)Nc1cccc(NC(=O)CS)c1 | CC(=O)Nc1[c]ccc(NC(=O)CS)c1 + [H] | 113.9 |
| ethynyl | C#Cc1cccc(NC(=O)CS)c1 | C#Cc1[c]ccc(NC(=O)CS)c1 + [H] | 114.7 |
| trifluoromethyl | O=C(CS)Nc1cccc(C(F)(F)F)c1 | O=C(CS)Nc1cc[c]c(C(F)(F)F)c1 + [H] | 114.9 |
| fluoro | O=C(CS)Nc1cccc(F)c1 | O=C(CS)Nc1cc[c]c(F)c1 + [H] | 115.9 |

| substituent | molecule | product | bond dissociation enthalpy (kcal/mol) |
| --- | --- | --- | --- |
| fluoro | COCCc1cccc(F)c1 | CO[CH]Cc1cccc(F)c1 + [H] | 95.1 |
| nitro | COCCc1cccc([N+](=O)[O-])c1 | CO[CH]Cc1cccc([N+](=O)[O-])c1 + [H] | 95.2 |
| methylsulfonyl | COCCc1cccc(S(C)(=O)=O)c1 | CO[CH]Cc1cccc(S(C)(=O)=O)c1 + [H] | 95.3 |
| H | COCCc1ccccc1 | CO[CH]Cc1ccccc1 + [H] | 95.3 |
| aminomethyl | COCCc1cccc(CN)c1 | CO[CH]Cc1cccc(CN)c1 + [H] | 95.3 |

| substituent | molecule | product | bond dissociation enthalpy (kcal/mol) |
| --- | --- | --- | --- |
| 2-thienyl | N#CC(O)(Cc1ccc(F)cc1)c1cccs1 | N#C[C](Cc1ccc(F)cc1)c1cccs1 + [OH] | 74.1 |
| cyano | N#CC(O)(C#N)Cc1ccc(F)cc1 | N#C[C](C#N)Cc1ccc(F)cc1 + [OH] | 77.7 |
| dihydroxyboryl | N#CC(O)(Cc1ccc(F)cc1)B(O)O | N#C[C](Cc1ccc(F)cc1)B(O)O + [OH] | 80.5 |
| H | N#CC(O)Cc1ccc(F)cc1 | N#C[CH]Cc1ccc(F)cc1 + [OH] | 86.5 |
| difluoromethyl | N#CC(O)(Cc1ccc(F)cc1)C(F)F | N#C[C](Cc1ccc(F)cc1)C(F)F + [OH] | 87.4 |